**Conformers (calculated, isolated molecules, atoms numbered as in the SMILES, hydrogens last, ±0.4 kJ/mol)**

C#CCC(=O)/C=C/OC(F)(F)F

conformer  shape                                                                     relative energy (kJ/mol)
1          C2-C3-C4-O5 137°; C3-C4-C6-C7 -178°; C6-C7-O8-C9 178°; C7-O8-C9-F10 -61°  0.0
2          C2-C3-C4-O5 119°; C3-C4-C6-C7 1°; C6-C7-O8-C9 -179°; C7-O8-C9-F10 -60°    2.0
3          C2-C3-C4-O5 -1°; C3-C4-C6-C7 -180°; C6-C7-O8-C9 180°; C7-O8-C9-F10 180°   4.8
4          C2-C3-C4-O5 0°; C3-C4-C6-C7 -180°; C6-C7-O8-C9 0°; C7-O8-C9-F10 61°       8.5

c1nnc(C[C@@H]2NCCCCS2)o1

conformer  shape                                                              relative energy (kJ/mol)
1          N3-C4-C5-C6 -48°; C4-C5-C6-N7 69°; hydrogen bond N7-H···N3 2.24 Å  0.0
2          N3-C4-C5-C6 -63°; C4-C5-C6-N7 70°; hydrogen bond N7-H···N3 2.25 Å  6.5
3          N3-C4-C5-C6 11°; C4-C5-C6-N7 -64°; hydrogen bond N7-H···N3 2.20 Å  7.0
4          N3-C4-C5-C6 116°; C4-C5-C6-N7 -50°                                 7.3
5          N3-C4-C5-C6 -81°; C4-C5-C6-N7 -56°                                 11.4